Enthalpies of homolysis, computed (gas phase, 298.15 K, from a machine-learned potential, ±0.5 kcal/mol):

C#CC1CC(C#N)CCC1=O

{"bond": "C-H", "radicals_formed": "[C]#CC1CC(C#N)CCC1=O + hydrogen atom ([H])", "enthalpy_of_homolysis_kcal_per_mol": 133.6}
{"bond": "C-C", "radicals_formed": "C#CC1C[CH]CCC1=O + [C]#N", "enthalpy_of_homolysis_kcal_per_mol": 119.3}
{"bond": "C-C", "radicals_formed": "[C]#C + N#CC1C[CH]C(=O)CC1", "enthalpy_of_homolysis_kcal_per_mol": 115.2}
{"bond": "C-H", "radicals_formed": "C#CC1[CH]C(C#N)CCC1=O + hydrogen atom ([H])", "enthalpy_of_homolysis_kcal_per_mol": 101.3}
{"bond": "C-H", "radicals_formed": "C#CC1CC(C#N)[CH]CC1=O + hydrogen atom ([H])", "enthalpy_of_homolysis_kcal_per_mol": 100.0}
{"bond": "C-H", "radicals_formed": "C#CC1CC(C#N)C[CH]C1=O + hydrogen atom ([H])", "enthalpy_of_homolysis_kcal_per_mol": 92.5}
{"bond": "C-H", "radicals_formed": "C#CC1C[C](C#N)CCC1=O + hydrogen atom ([H])", "enthalpy_of_homolysis_kcal_per_mol": 91.3}
{"bond": "C-H", "radicals_formed": "C#C[C]1CC(C#N)CCC1=O + hydrogen atom ([H])", "enthalpy_of_homolysis_kcal_per_mol": 83.7}

C#CC1CC(C(=O)O)CCC1=O

{"bond": "C-H", "radicals_formed": "[C]#CC1CC(C(=O)O)CCC1=O + hydrogen atom ([H])", "enthalpy_of_homolysis_kcal_per_mol": 133.4}
{"bond": "C-C", "radicals_formed": "[C]#C + O=C1[CH]CC(C(=O)O)CC1", "enthalpy_of_homolysis_kcal_per_mol": 114.8}
{"bond": "O-H", "radicals_formed": "C#CC1CC(C([O])=O)CCC1=O + hydrogen atom ([H])", "enthalpy_of_homolysis_kcal_per_mol": 109.8}
{"bond": "C-O", "radicals_formed": "C#CC1CC([C]=O)CCC1=O + hydroxyl radical ([OH])", "enthalpy_of_homolysis_kcal_per_mol": 109.5}
{"bond": "C-H", "radicals_formed": "C#CC1[CH]C(C(=O)O)CCC1=O + hydrogen atom ([H])", "enthalpy_of_homolysis_kcal_per_mol": 101.1}
{"bond": "C-H", "radicals_formed": "C#CC1CC(C(=O)O)[CH]CC1=O + hydrogen atom ([H])", "enthalpy_of_homolysis_kcal_per_mol": 99.5}
{"bond": "C-H", "radicals_formed": "C#CC1CC(C(=O)O)C[CH]C1=O + hydrogen atom ([H])", "enthalpy_of_homolysis_kcal_per_mol": 92.3}
{"bond": "C-H", "radicals_formed": "C#CC1C[C](C(=O)O)CCC1=O + hydrogen atom ([H])", "enthalpy_of_homolysis_kcal_per_mol": 91.8}
{"bond": "C-C", "radicals_formed": "C#CC1C[CH]CCC1=O + O=[C]O", "enthalpy_of_homolysis_kcal_per_mol": 91.7}
{"bond": "C-H", "radicals_formed": "C#C[C]1CC(C(=O)O)CCC1=O + hydrogen atom ([H])", "enthalpy_of_homolysis_kcal_per_mol": 83.6}

C#CC1CC(C(C)(C)C)CCC1=O

{"bond": "C-H", "radicals_formed": "[C]#CC1CC(C(C)(C)C)CCC1=O + hydrogen atom ([H])", "enthalpy_of_homolysis_kcal_per_mol": 133.1}
{"bond": "C-C", "radicals_formed": "[C]#C + CC(C)(C)C1C[CH]C(=O)CC1", "enthalpy_of_homolysis_kcal_per_mol": 114.6}
{"bond": "C-H", "radicals_formed": "C#CC1CC(C([CH2])(C)C)CCC1=O + hydrogen atom ([H])", "enthalpy_of_homolysis_kcal_per_mol": 101.6}
{"bond": "C-H", "radicals_formed": "C#CC1[CH]C(C(C)(C)C)CCC1=O + hydrogen atom ([H])", "enthalpy_of_homolysis_kcal_per_mol": 99.2}
{"bond": "C-H", "radicals_formed": "C#CC1CC(C(C)(C)C)[CH]CC1=O + hydrogen atom ([H])", "enthalpy_of_homolysis_kcal_per_mol": 98.2}
{"bond": "C-H", "radicals_formed": "C#CC1C[C](C(C)(C)C)CCC1=O + hydrogen atom ([H])", "enthalpy_of_homolysis_kcal_per_mol": 97.7}
{"bond": "C-H", "radicals_formed": "C#CC1CC(C(C)(C)C)C[CH]C1=O + hydrogen atom ([H])", "enthalpy_of_homolysis_kcal_per_mol": 92.2}
{"bond": "C-C", "radicals_formed": "C#CC1CC([C](C)C)CCC1=O + methyl radical ([CH3])", "enthalpy_of_homolysis_kcal_per_mol": 85.7}
{"bond": "C-C", "radicals_formed": "C#CC1C[CH]CCC1=O + tert-butyl radical (C[C](C)C)", "enthalpy_of_homolysis_kcal_per_mol": 83.9}
{"bond": "C-H", "radicals_formed": "C#C[C]1CC(C(C)(C)C)CCC1=O + hydrogen atom ([H])", "enthalpy_of_homolysis_kcal_per_mol": 82.7}

C#CC1CC(C(C)C)CCC1=O

{"bond": "C-H", "radicals_formed": "[C]#CC1CC(C(C)C)CCC1=O + hydrogen atom ([H])", "enthalpy_of_homolysis_kcal_per_mol": 133.2}
{"bond": "C-C", "radicals_formed": "[C]#C + CC(C)C1C[CH]C(=O)CC1", "enthalpy_of_homolysis_kcal_per_mol": 114.9}
{"bond": "C-H", "radicals_formed": "C#CC1CC(C([CH2])C)CCC1=O + hydrogen atom ([H])", "enthalpy_of_homolysis_kcal_per_mol": 101.2}
{"bond": "C-H", "radicals_formed": "C#CC1[CH]C(C(C)C)CCC1=O + hydrogen atom ([H])", "enthalpy_of_homolysis_kcal_per_mol": 99.1}
{"bond": "C-H", "radicals_formed": "C#CC1CC(C(C)C)[CH]CC1=O + hydrogen atom ([H])", "enthalpy_of_homolysis_kcal_per_mol": 98.2}
{"bond": "C-H", "radicals_formed": "C#CC1C[C](C(C)C)CCC1=O + hydrogen atom ([H])", "enthalpy_of_homolysis_kcal_per_mol": 97.3}
{"bond": "C-H", "radicals_formed": "C#CC1CC([C](C)C)CCC1=O + hydrogen atom ([H])", "enthalpy_of_homolysis_kcal_per_mol": 96.3}
{"bond": "C-H", "radicals_formed": "C#CC1CC(C(C)C)C[CH]C1=O + hydrogen atom ([H])", "enthalpy_of_homolysis_kcal_per_mol": 92.4}
{"bond": "C-C", "radicals_formed": "C#CC1CC([CH]C)CCC1=O + methyl radical ([CH3])", "enthalpy_of_homolysis_kcal_per_mol": 87.0}
{"bond": "C-C", "radicals_formed": "C#CC1C[CH]CCC1=O + isopropyl radical (C[CH]C)", "enthalpy_of_homolysis_kcal_per_mol": 86.1}
{"bond": "C-H", "radicals_formed": "C#C[C]1CC(C(C)C)CCC1=O + hydrogen atom ([H])", "enthalpy_of_homolysis_kcal_per_mol": 82.8}

C#CC1CC(C(F)(F)F)CCC1=O

{"bond": "C-H", "radicals_formed": "[C]#CC1CC(C(F)(F)F)CCC1=O + hydrogen atom ([H])", "enthalpy_of_homolysis_kcal_per_mol": 133.5}
{"bond": "C-F", "radicals_formed": "C#CC1CC([C](F)F)CCC1=O + fluorine atom ([F])", "enthalpy_of_homolysis_kcal_per_mol": 127.7}
{"bond": "C-C", "radicals_formed": "[C]#C + O=C1[CH]CC(C(F)(F)F)CC1", "enthalpy_of_homolysis_kcal_per_mol": 114.9}
{"bond": "C-H", "radicals_formed": "C#CC1[CH]C(C(F)(F)F)CCC1=O + hydrogen atom ([H])", "enthalpy_of_homolysis_kcal_per_mol": 101.1}
{"bond": "C-H", "radicals_formed": "C#CC1C[C](C(F)(F)F)CCC1=O + hydrogen atom ([H])", "enthalpy_of_homolysis_kcal_per_mol": 100.6}
{"bond": "C-C", "radicals_formed": "C#CC1C[CH]CCC1=O + F[C](F)F", "enthalpy_of_homolysis_kcal_per_mol": 100.3}
{"bond": "C-H", "radicals_formed": "C#CC1CC(C(F)(F)F)[CH]CC1=O + hydrogen atom ([H])", "enthalpy_of_homolysis_kcal_per_mol": 99.7}
{"bond": "C-H", "radicals_formed": "C#CC1CC(C(F)(F)F)C[CH]C1=O + hydrogen atom ([H])", "enthalpy_of_homolysis_kcal_per_mol": 92.2}
{"bond": "C-H", "radicals_formed": "C#C[C]1CC(C(F)(F)F)CCC1=O + hydrogen atom ([H])", "enthalpy_of_homolysis_kcal_per_mol": 83.4}

C#CC1CC(C=C)CCC1=O

{"bond": "C-H", "radicals_formed": "[C]#CC1CC(C=C)CCC1=O + hydrogen atom ([H])", "enthalpy_of_homolysis_kcal_per_mol": 133.3}
{"bond": "C-C", "radicals_formed": "[C]#C + C=CC1C[CH]C(=O)CC1", "enthalpy_of_homolysis_kcal_per_mol": 114.9}
{"bond": "C-H", "radicals_formed": "[CH]=CC1CCC(=O)C(C#C)C1 + hydrogen atom ([H])", "enthalpy_of_homolysis_kcal_per_mol": 111.1}
{"bond": "C-H", "radicals_formed": "C#CC1CC([C]=C)CCC1=O + hydrogen atom ([H])", "enthalpy_of_homolysis_kcal_per_mol": 108.2}
{"bond": "C-H", "radicals_formed": "C#CC1[CH]C(C=C)CCC1=O + hydrogen atom ([H])", "enthalpy_of_homolysis_kcal_per_mol": 100.6}
{"bond": "C-C", "radicals_formed": "C#CC1C[CH]CCC1=O + vinyl radical ([CH]=C)", "enthalpy_of_homolysis_kcal_per_mol": 100.3}
{"bond": "C-H", "radicals_formed": "C#CC1CC(C=C)[CH]CC1=O + hydrogen atom ([H])", "enthalpy_of_homolysis_kcal_per_mol": 99.2}
{"bond": "C-H", "radicals_formed": "C#CC1CC(C=C)C[CH]C1=O + hydrogen atom ([H])", "enthalpy_of_homolysis_kcal_per_mol": 92.2}
{"bond": "C-H", "radicals_formed": "C#CC1C[C](C=C)CCC1=O + hydrogen atom ([H])", "enthalpy_of_homolysis_kcal_per_mol": 84.3}
{"bond": "C-H", "radicals_formed": "C#C[C]1CC(C=C)CCC1=O + hydrogen atom ([H])", "enthalpy_of_homolysis_kcal_per_mol": 83.1}

C#CC1CC(CC)CCC1=O

{"bond": "C-H", "radicals_formed": "[C]#CC1CC(CC)CCC1=O + hydrogen atom ([H])", "enthalpy_of_homolysis_kcal_per_mol": 133.2}
{"bond": "C-C", "radicals_formed": "[C]#C + CCC1C[CH]C(=O)CC1", "enthalpy_of_homolysis_kcal_per_mol": 114.8}
{"bond": "C-H", "radicals_formed": "C#CC1CC(C[CH2])CCC1=O + hydrogen atom ([H])", "enthalpy_of_homolysis_kcal_per_mol": 100.9}
{"bond": "C-H", "radicals_formed": "C#CC1[CH]C(CC)CCC1=O + hydrogen atom ([H])", "enthalpy_of_homolysis_kcal_per_mol": 99.8}
{"bond": "C-H", "radicals_formed": "C#CC1CC(CC)[CH]CC1=O + hydrogen atom ([H])", "enthalpy_of_homolysis_kcal_per_mol": 98.8}
{"bond": "C-H", "radicals_formed": "C#CC1CC([CH]C)CCC1=O + hydrogen atom ([H])", "enthalpy_of_homolysis_kcal_per_mol": 98.7}
{"bond": "C-H", "radicals_formed": "C#CC1C[C](CC)CCC1=O + hydrogen atom ([H])", "enthalpy_of_homolysis_kcal_per_mol": 98.2}
{"bond": "C-H", "radicals_formed": "C#CC1CC(CC)C[CH]C1=O + hydrogen atom ([H])", "enthalpy_of_homolysis_kcal_per_mol": 91.9}
{"bond": "C-C", "radicals_formed": "C#CC1CC([CH2])CCC1=O + methyl radical ([CH3])", "enthalpy_of_homolysis_kcal_per_mol": 89.6}
{"bond": "C-C", "radicals_formed": "C#CC1C[CH]CCC1=O + ethyl radical ([CH2]C)", "enthalpy_of_homolysis_kcal_per_mol": 88.4}
{"bond": "C-H", "radicals_formed": "C#C[C]1CC(CC)CCC1=O + hydrogen atom ([H])", "enthalpy_of_homolysis_kcal_per_mol": 83.0}

C#CC1CC(CN)CCC1=O

{"bond": "C-H", "radicals_formed": "[C]#CC1CC(CN)CCC1=O + hydrogen atom ([H])", "enthalpy_of_homolysis_kcal_per_mol": 133.1}
{"bond": "C-C", "radicals_formed": "[C]#C + NCC1C[CH]C(=O)CC1", "enthalpy_of_homolysis_kcal_per_mol": 115.0}
{"bond": "C-H", "radicals_formed": "C#CC1[CH]C(CN)CCC1=O + hydrogen atom ([H])", "enthalpy_of_homolysis_kcal_per_mol": 100.6}
{"bond": "N-H", "radicals_formed": "C#CC1CC(C[NH])CCC1=O + hydrogen atom ([H])", "enthalpy_of_homolysis_kcal_per_mol": 99.5}
{"bond": "C-H", "radicals_formed": "C#CC1CC(CN)[CH]CC1=O + hydrogen atom ([H])", "enthalpy_of_homolysis_kcal_per_mol": 99.1}
{"bond": "C-H", "radicals_formed": "C#CC1C[C](CN)CCC1=O + hydrogen atom ([H])", "enthalpy_of_homolysis_kcal_per_mol": 97.9}
{"bond": "C-H", "radicals_formed": "C#CC1CC(CN)C[CH]C1=O + hydrogen atom ([H])", "enthalpy_of_homolysis_kcal_per_mol": 92.6}
{"bond": "C-H", "radicals_formed": "C#CC1CC([CH]N)CCC1=O + hydrogen atom ([H])", "enthalpy_of_homolysis_kcal_per_mol": 92.1}
{"bond": "C-N", "radicals_formed": "C#CC1CC([CH2])CCC1=O + amino radical ([NH2])", "enthalpy_of_homolysis_kcal_per_mol": 86.1}
{"bond": "C-H", "radicals_formed": "C#C[C]1CC(CN)CCC1=O + hydrogen atom ([H])", "enthalpy_of_homolysis_kcal_per_mol": 83.1}
{"bond": "C-C", "radicals_formed": "C#CC1C[CH]CCC1=O + [CH2]N", "enthalpy_of_homolysis_kcal_per_mol": 82.3}